## Calculated conformers of COC(=O)[C@@H](N)C(=O)NCC(C)C (gas phase, atoms numbered as in the SMILES, hydrogens last, from a machine-learned potential, ±0.1 kcal/mol)

conformer  shape                                                                                                                        relative energy (kcal/mol)
1          C1-O2-C3-O4 -6°; O2-C3-C5-N6 144°; C3-C5-N6-H18 33°; C3-C5-C7-O8 40°; C5-C7-N9-C10 178°; hydrogen bond N9-H···N6 2.13 Å      0.00
2          C1-O2-C3-O4 -5°; O2-C3-C5-N6 145°; C3-C5-N6-H18 35°; C3-C5-C7-O8 40°; C5-C7-N9-C10 -179°                                     0.11
3          C1-O2-C3-O4 -6°; O2-C3-C5-N6 145°; C3-C5-N6-H18 35°; C3-C5-C7-O8 39°; C5-C7-N9-C10 -180°; hydrogen bond N9-H···N6 2.14 Å     0.22
4          C1-O2-C3-O4 -1°; O2-C3-C5-N6 -22°; C3-C5-N6-H18 154°; C3-C5-C7-O8 -136°; C5-C7-N9-C10 -179°; hydrogen bond N9-H···O4 2.13 Å  0.97
5          C1-O2-C3-O4 -2°; O2-C3-C5-N6 158°; C3-C5-N6-H18 26°; C3-C5-C7-O8 -130°; C5-C7-N9-C10 176°; hydrogen bond N6-H···O8 2.17 Å    1.37